# Computed electron affinities of radicals (isolated molecules, 298.15 K, ±3 kJ/mol)

| radical | anion | electron affinity (kJ/mol) |
| --- | --- | --- |
| [CH2]C(=O)c1ccc2ccc(C3CC3)nc2c1 | [CH2-]C(=O)c1ccc2ccc(C3CC3)nc2c1 | 209.3 |
| [CH2]C(=O)c1ccc2ccc(CO)cc2n1 | [CH2-]C(=O)c1ccc2ccc(CO)cc2n1 | 211.8 |
| [CH2]C(=O)c1ccc2ccc(CO)nc2c1 | [CH2-]C(=O)c1ccc2ccc(CO)nc2c1 | 224.3 |
| [CH2]C(=O)c1ccc2ccc(C=O)cc2n1 | [CH2-]C(=O)c1ccc2ccc(C=O)cc2n1 | 228.1 |
| [CH2]C(=O)c1ccc2ccc(C(N)=O)nc2c1 | [CH2-]C(=O)c1ccc2ccc(C(N)=O)nc2c1 | 233.7 |
| [CH2]C(=O)c1ccc2ccc(C=O)nc2c1 | [CH2-]C(=O)c1ccc2ccc(C=O)nc2c1 | 234.0 |
| CC(=O)c1ccc2ccc(C[O])nc2c1 | CC(=O)c1ccc2ccc(C[O-])nc2c1 | 239.2 |
| CC(=O)c1ccc2ccc(C[O])cc2n1 | CC(=O)c1ccc2ccc(C[O-])cc2n1 | 241.7 |
| CC(=O)c1ccc2ccc(C([NH])=O)nc2c1 | CC(=O)c1ccc2ccc(C([NH-])=O)nc2c1 | 313.5 |